**Enthalpies of homolysis, calculated (gas phase, 298.15 K, ±2 kJ/mol)**

CCc1ccc(CC)o1:

| bond | radicals formed | enthalpy of homolysis (kJ/mol) |
| --- | --- | --- |
| C-H | CCc1[c]cc(CC)o1 + [H] | 500 |
| C-C | [CH2]C + CCc1cc[c]o1 | 466 |
| C-H | [CH2]Cc1ccc(CC)o1 + [H] | 427 |
| C-H | C[CH]c1ccc(CC)o1 + [H] | 353 |
| C-C | [CH3] + [CH2]c1ccc(CC)o1 | 310 |

CCc1ccc(F)o1:

| bond | radicals formed | enthalpy of homolysis (kJ/mol) |
| --- | --- | --- |
| C-F | CCc1cc[c]o1 + [F] | 546 |
| C-H | CCc1c[c]c(F)o1 + [H] | 509 |
| C-H | CCc1[c]cc(F)o1 + [H] | 501 |
| C-C | [CH2]C + Fc1cc[c]o1 | 473 |
| C-H | [CH2]Cc1ccc(F)o1 + [H] | 428 |
| C-H | C[CH]c1ccc(F)o1 + [H] | 353 |
| C-C | [CH3] + [CH2]c1ccc(F)o1 | 311 |

CCc1ccc(SC)o1:

| bond | radicals formed | enthalpy of homolysis (kJ/mol) |
| --- | --- | --- |
| C-H | CCc1c[c]c(SC)o1 + [H] | 502 |
| C-H | CCc1[c]cc(SC)o1 + [H] | 500 |
| C-C | [CH2]C + CSc1cc[c]o1 | 466 |
| C-H | [CH2]Cc1ccc(SC)o1 + [H] | 428 |
| C-H | [CH2]Sc1ccc(CC)o1 + [H] | 400 |
| C-S | CCc1cc[c]o1 + C[S] | 392 |
| C-H | C[CH]c1ccc(SC)o1 + [H] | 352 |
| C-C | [CH3] + [CH2]c1ccc(SC)o1 | 310 |
| C-S | CCc1ccc([S])o1 + [CH3] | 245 |

CN(C)c1ccc(N)o1:

| bond | radicals formed | enthalpy of homolysis (kJ/mol) |
| --- | --- | --- |
| C-H | CN(C)c1c[c]c(N)o1 + [H] | 489 |
| C-H | CN(C)c1[c]cc(N)o1 + [H] | 482 |
| C-N | CN(C)c1cc[c]o1 + [NH2] | 461 |
| C-N | C[N]C + Nc1cc[c]o1 | 435 |
| C-H | [CH2]N(C)c1ccc(N)o1 + [H] | 387 |
| N-H | CN(C)c1ccc([NH])o1 + [H] | 306 |
| C-N | [CH3] + C[N]c1ccc(N)o1 | 237 |